# Calculated vibrations (isolated molecules, harmonic)

## O=C1NC(=O)[C@@H]([N+](=O)[O-])[C@@H]1O, C4H4N2O5

Vibrational wavenumbers, cm⁻¹: 44, 53, 135, 154, 205, 229, 331, 352, 423, 435, 545, 572, 626, 649, 660, 712, 753, 798, 910, 952, 996, 1092, 1137, 1189, 1238, 1262, 1302, 1344, 1375, 1382, 1397, 1432, 1629, 1824, 1870, 3032, 3136, 3615, 3789
Zero-point energy: 260.7 kJ/mol
Entropy at 298.15 K (vibrations below 60 cm^-1 counted as 60): 406.8 J/(mol K)
Rotational constants (GHz): 1.780, 0.976, 0.729

## C=C[C@@H](C[C@H](C=C)C1CC1)c1ccccc1, C16H20

Vibrational wavenumbers, cm⁻¹: 26, 42, 50, 70, 84, 91, 108, 138, 188, 216, 241, 251, 287, 326, 388, 410, 418, 441, 483, 504, 547, 613, 628, 659, 699, 712, 755, 778, 794, 828, 840, 860, 920, 927, 932, 940, 943, 950, 974, 988, 999, 1005, 1017, 1019, 1023, 1042, 1051, 1052, 1077, 1092, 1098, 1116, 1136, 1145, 1164, 1173, 1202, 1204, 1225, 1230, 1246, 1269, 1298, 1313, 1320, 1326, 1337, 1353, 1380, 1397, 1423, 1451, 1462, 1475, 1487, 1493, 1518, 1534, 1632, 1653, 1686, 1690, 3018, 3023, 3028, 3073, 3128, 3131, 3134, 3139, 3140, 3144, 3151, 3168, 3178, 3187, 3195, 3206, 3225, 3231, 3238, 3239
Zero-point energy: 824.4 kJ/mol
Entropy at 298.15 K (vibrations below 60 cm^-1 counted as 60): 532.9 J/(mol K)
Rotational constants (GHz): 0.675, 0.373, 0.343

## C=C[C@H](C[C@H](C=C)C1CC1)c1ccccc1, C16H20

Vibrational wavenumbers, cm⁻¹: 27, 38, 50, 71, 85, 97, 112, 140, 193, 209, 215, 261, 302, 337, 384, 410, 412, 440, 477, 514, 551, 588, 628, 683, 686, 714, 766, 781, 797, 831, 861, 868, 889, 927, 933, 936, 948, 958, 974, 989, 999, 1005, 1011, 1020, 1023, 1028, 1048, 1050, 1073, 1086, 1103, 1122, 1136, 1164, 1171, 1180, 1198, 1201, 1224, 1225, 1241, 1281, 1295, 1304, 1324, 1330, 1342, 1354, 1376, 1387, 1422, 1455, 1462, 1474, 1488, 1491, 1517, 1530, 1632, 1651, 1686, 1690, 3019, 3024, 3028, 3071, 3125, 3137, 3139, 3141, 3143, 3145, 3156, 3170, 3173, 3185, 3193, 3206, 3224, 3230, 3238, 3240
Zero-point energy: 824.6 kJ/mol
Entropy at 298.15 K (vibrations below 60 cm^-1 counted as 60): 532.1 J/(mol K)
Rotational constants (GHz): 0.610, 0.392, 0.338

## CC(C)(C)/C=C(/C1CC1)S(C)(=O)=O, C10H18O2S

Vibrational wavenumbers, cm⁻¹: 43, 75, 90, 127, 146, 172, 188, 211, 221, 235, 259, 268, 289, 309, 328, 361, 373, 390, 414, 451, 480, 528, 554, 606, 651, 772, 783, 800, 844, 879, 901, 928, 949, 956, 969, 972, 975, 985, 1036, 1052, 1062, 1074, 1090, 1141, 1151, 1179, 1206, 1232, 1249, 1250, 1290, 1345, 1364, 1383, 1398, 1400, 1406, 1430, 1458, 1466, 1472, 1484, 1495, 1501, 1509, 1513, 1520, 1536, 1671, 3024, 3030, 3033, 3060, 3094, 3099, 3100, 3113, 3123, 3141, 3155, 3160, 3162, 3165, 3180, 3189, 3232, 3247
Zero-point energy: 700.7 kJ/mol
Entropy at 298.15 K (vibrations below 60 cm^-1 counted as 60): 500.0 J/(mol K)
Rotational constants (GHz): 0.884, 0.612, 0.443

## CC[C@@H](CN)c1ccc(F)cc1, C10H14FN

Vibrational wavenumbers, cm⁻¹: 36, 60, 93, 138, 165, 182, 203, 251, 276, 355, 366, 413, 423, 432, 483, 532, 562, 644, 698, 738, 804, 830, 842, 851, 857, 930, 955, 959, 977, 1020, 1034, 1068, 1100, 1105, 1130, 1152, 1176, 1180, 1233, 1265, 1271, 1285, 1320, 1326, 1338, 1380, 1394, 1417, 1427, 1453, 1495, 1506, 1513, 1518, 1551, 1642, 1655, 1659, 2968, 3026, 3036, 3038, 3064, 3072, 3110, 3119, 3180, 3186, 3213, 3216, 3500, 3588
Zero-point energy: 586.1 kJ/mol
Entropy at 298.15 K (vibrations below 60 cm^-1 counted as 60): 450.8 J/(mol K)
Rotational constants (GHz): 1.440, 0.575, 0.493

## NC(=O)c1cc2ccc(F)cc2o1, C9H6FNO2

Vibrational wavenumbers, cm⁻¹: 66, 80, 135, 175, 197, 267, 313, 333, 358, 434, 441, 485, 548, 564, 608, 618, 634, 678, 751, 768, 777, 820, 842, 858, 866, 946, 962, 983, 1094, 1108, 1125, 1163, 1206, 1264, 1301, 1326, 1366, 1402, 1468, 1528, 1611, 1640, 1652, 1671, 1762, 3204, 3221, 3234, 3274, 3613, 3754
Zero-point energy: 355.9 kJ/mol
Entropy at 298.15 K (vibrations below 60 cm^-1 counted as 60): 421.2 J/(mol K)
Rotational constants (GHz): 2.521, 0.427, 0.365